Conformers, calculated (gas phase, atoms numbered as in the SMILES, hydrogens last, ±0.1 kcal/mol)

C[C@](N)(O)CO

conformer	shape	ΔE (kcal/mol)
1	C1-C2-N3-H10 158°; C1-C2-O4-H12 87°; C1-C2-C5-O6 -179°; C2-C5-O6-H15 -56°	0.00
2	C1-C2-N3-H10 -50°; C1-C2-O4-H12 44°; C1-C2-C5-O6 63°; C2-C5-O6-H15 51°	0.94
3	C1-C2-N3-H10 -50°; C1-C2-O4-H12 -77°; C1-C2-C5-O6 67°; C2-C5-O6-H15 172°; hydrogen bond O4-H···O6 2.17 Å	1.14
4	C1-C2-N3-H10 79°; C1-C2-O4-H12 158°; C1-C2-C5-O6 -65°; C2-C5-O6-H15 -177°	2.08
5	C1-C2-N3-H10 58°; C1-C2-O4-H12 169°; C1-C2-C5-O6 -70°; C2-C5-O6-H15 -87°	2.98

C[C@](N)(O)COc1ccccc1

conformer	shape	ΔE (kcal/mol)
1	C1-C2-N3-H16 -66°; C1-C2-O4-H18 -170°; C1-C2-C5-O6 176°; C2-C5-O6-C7 -178°; C5-O6-C7-C8 -1°	0.00
2	C1-C2-N3-H16 -168°; C1-C2-O4-H18 -75°; C1-C2-C5-O6 67°; C2-C5-O6-C7 177°; C5-O6-C7-C8 0°	0.33
3	C1-C2-N3-H16 43°; C1-C2-O4-H18 86°; C1-C2-C5-O6 -170°; C2-C5-O6-C7 178°; C5-O6-C7-C8 -179°	2.69
4	C1-C2-N3-H16 -51°; C1-C2-O4-H18 -76°; C1-C2-C5-O6 68°; C2-C5-O6-C7 180°; C5-O6-C7-C8 -102°	2.84

C[C@](N)(O)CS

conformer	shape	ΔE (kcal/mol)
1	C1-C2-N3-H10 -57°; C1-C2-O4-H12 -172°; C1-C2-C5-S6 176°; C2-C5-S6-H15 79°	0.00
2	C1-C2-N3-H10 162°; C1-C2-O4-H12 84°; C1-C2-C5-S6 -176°; C2-C5-S6-H15 -60°	0.69
3	C1-C2-N3-H10 -43°; C1-C2-O4-H12 161°; C1-C2-C5-S6 -67°; C2-C5-S6-H15 73°	1.57
4	C1-C2-N3-H10 176°; C1-C2-O4-H12 -47°; C1-C2-C5-S6 -179°; C2-C5-S6-H15 -56°	1.58
5	C1-C2-N3-H10 -52°; C1-C2-O4-H12 48°; C1-C2-C5-S6 60°; C2-C5-S6-H15 59°	2.22

C[C@](N)(O)Cc1ccncc1

conformer	shape	ΔE (kcal/mol)
1	C1-C2-N3-H15 -176°; C1-C2-O4-H17 -59°; C1-C2-C5-C6 63°; C2-C5-C6-C7 -95°	0.00
2	C1-C2-N3-H15 -53°; C1-C2-O4-H17 63°; C1-C2-C5-C6 -174°; C2-C5-C6-C7 -81°	0.27
3	C1-C2-N3-H15 68°; C1-C2-O4-H17 166°; C1-C2-C5-C6 -65°; C2-C5-C6-C7 -89°	0.50
4	C1-C2-N3-H15 -54°; C1-C2-O4-H17 48°; C1-C2-C5-C6 54°; C2-C5-C6-C7 -104°	0.82
5	C1-C2-N3-H15 -178°; C1-C2-O4-H17 -48°; C1-C2-C5-C6 -173°; C2-C5-C6-C7 98°	0.92

C[C@](N)(O)OC(F)(F)F

conformer	shape	ΔE (kcal/mol)
1	C1-C2-N3-H13 -61°; C1-C2-O4-H15 173°; C1-C2-O5-C6 -170°; C2-O5-C6-F7 81°	0.00
2	C1-C2-N3-H13 63°; C1-C2-O4-H15 -58°; C1-C2-O5-C6 49°; C2-O5-C6-F7 161°	0.52
3	C1-C2-N3-H13 167°; C1-C2-O4-H15 101°; C1-C2-O5-C6 160°; C2-O5-C6-F7 -80°	0.75
4	C1-C2-N3-H13 -50°; C1-C2-O4-H15 168°; C1-C2-O5-C6 44°; C2-O5-C6-F7 165°	0.98
5	C1-C2-N3-H13 -172°; C1-C2-O4-H15 -64°; C1-C2-O5-C6 -41°; C2-O5-C6-F7 76°	2.41

C[C@](N)(O)Oc1ccccc1

conformer	shape	ΔE (kcal/mol)
1	C1-C2-N3-H15 -177°; C1-C2-O4-H17 -65°; C1-C2-O5-C6 -165°; C2-O5-C6-C7 143°	0.00
2	C1-C2-N3-H15 64°; C1-C2-O4-H17 171°; C1-C2-O5-C6 155°; C2-O5-C6-C7 60°	0.10
3	C1-C2-N3-H15 -58°; C1-C2-O4-H17 -72°; C1-C2-O5-C6 -47°; C2-O5-C6-C7 141°	0.70